**Reaction enthalpies from bond strengths (calculated, isolated molecules, 298.15 K, bond dissociation enthalpies in kJ/mol, from a machine-learned potential, ±2 kJ/mol)**

CS(=O)(=O)CC(=O)CBr + Br → CS(=O)(=O)CC(=O)Br + CBr; broken C-C in CS(=O)(=O)CC(=O)CBr 354, Br-H in Br 365; formed C-Br in CS(=O)(=O)CC(=O)Br 283, C-H in CBr 421; ΔH 719 - 704 = 15 kJ/mol

C=CC(OC=CC(N)=O)c1ccc([N+](=O)[O-])cc1 + Br → NBr + C=CC(OC=CC=O)c1ccc([N+](=O)[O-])cc1; broken N-C in C=CC(OC=CC(N)=O)c1ccc([N+](=O)[O-])cc1 407, Br-H in Br 365; formed N-Br in NBr 218, C-H in C=CC(OC=CC=O)c1ccc([N+](=O)[O-])cc1 376; ΔH 772 - 594 = 178 kJ/mol